Conformers of C1C[C@H]2CNCC[C@H]2N(C[C@@H]2CCNCN2)C1, computed (gas phase, atoms numbered as in the SMILES, hydrogens last, ±0.1 kcal/mol):

conformer: shape | relative energy (kcal/mol)
1: C8-N9-C10-C11 173°; N9-C10-C11-C12 -50°; C4 on C3 axial; C7 on C8 equatorial; C10 on N9 equatorial; C2 on C3 equatorial; N9 on C8 axial; C10 on C11 axial | 0.00
2: C8-N9-C10-C11 -64°; N9-C10-C11-C12 -146°; C4 on C3 axial; C7 on C8 equatorial; C10 on N9 equatorial; C2 on C3 equatorial; N9 on C8 axial; C10 on C11 axial | 1.95
3: C8-N9-C10-C11 -51°; N9-C10-C11-C12 -62°; C4 on C3 axial; C7 on C8 equatorial; C10 on N9 equatorial; C2 on C3 equatorial; N9 on C8 axial; C10 on C11 axial | 2.85
4: C8-N9-C10-C11 -148°; N9-C10-C11-C12 179° | 2.89
5: C8-N9-C10-C11 143°; N9-C10-C11-C12 67°; C4 on C3 axial; C7 on C8 equatorial; C10 on N9 equatorial; C2 on C3 equatorial; N9 on C8 axial; C10 on C11 axial | 3.96